A distorted molecule: calculated positions (Å) and forces (eV/Å, ±0.009); atoms in the order of the SMILES, hydrogens last

## CP(C)C/C(O)=C\[SiH3]

Energy above the relaxed shape: 4.528 eV

{"atoms": ["C", "P", "C", "C", "C", "O", "C", "Si", "H", "H", "H", "H", "H", "H", "H", "H", "H", "H", "H", "H", "H"],
 "positions": [[0.576, -0.319, -2.612], [1.462, 0.521, -1.118], [0.516, 1.808, -0.705], [1.274, -0.748, 0.07], [-0.323, -1.161, 0.427], [-0.616, -2.186, -0.521], [-1.103, -0.556, 1.321], [-0.553, 0.623, 2.598], [0.491, 0.518, -3.445], [-0.607, -0.416, -2.407], [0.738, -1.273, -2.793], [-0.623, 1.43, -0.243], [0.923, 2.294, 0.204], [0.391, 2.436, -1.355], [1.89, -1.672, -0.116], [1.697, -0.361, 1.19], [-1.467, -2.445, -0.238], [-2.134, -0.828, 1.406], [-1.149, 0.198, 3.842], [-1.461, 1.878, 2.169], [0.672, 0.965, 2.603]],
 "forces": [[-4.697, 7.172, 1.327], [3.617, -3.671, -4.272], [-4.703, -4.355, 10.602], [-1.744, -1.329, 5.887], [4.055, -0.679, -2.609], [0.761, 2.041, 1.646], [0.662, -0.781, -0.296], [-7.309, 0.626, -1.19], [0.937, -2.241, 1.102], [2.207, 0.475, 0.192], [1.939, -4.114, -1.445], [2.713, 1.131, -1.562], [0.073, -0.108, -0.545], [-1.371, 6.718, -7.094], [-0.889, 0.977, -0.164], [-0.875, -0.798, -3.088], [-1.711, -0.942, -0.008], [-0.634, -0.33, -0.092], [0.147, -0.228, 0.729], [1.136, -0.95, 0.682], [5.69, 1.388, 0.199]]}